Reaction thermochemistry, computed (gas phase, 298.15 K, ±2 kJ/mol)

reaction	type	reaction enthalpy (kJ/mol)	ΔG (kJ/mol)
CC(=O)B(O)O + CN = CN=C(C)B(O)O + O	imine formation with methylamine	-24.7	-20.0